Bond strengths, computed (gas phase, 298.15 K, from a machine-learned potential, ±0.5 kcal/mol):

**N#CCNC(=O)C(N)S**

| bond | radicals formed | bond dissociation enthalpy (kcal/mol) |
| --- | --- | --- |
| C-S | N#CCNC(=O)[CH]N + [SH] (sulfanyl radical) | 61.8 |
| C-N | N#CCNC(=O)[CH]S + [NH2] (amino radical) | 74.1 |
| C-H | N#CCNC(=O)[C](N)S + [H] (hydrogen atom) | 79.3 |
| C-C | N#CCN[C]=O + N[CH]S | 80.5 |
| C-H | N#C[CH]NC(=O)C(N)S + [H] (hydrogen atom) | 84.6 |
| C-N | [CH2]C#N + [NH]C(=O)C(N)S | 87.9 |
| S-H | N#CCNC(=O)C(N)[S] + [H] (hydrogen atom) | 89.2 |
| C-N | N#CC[NH] + NC(S)[C]=O | 99.3 |
| N-H | N#CCNC(=O)C([NH])S + [H] (hydrogen atom) | 102.5 |
| C-C | [C]#N + [CH2]NC(=O)C(N)S | 109.5 |
| N-H | N#CC[N]C(=O)C(N)S + [H] (hydrogen atom) | 111.1 |

**NC(Br)C(=O)NCF**

| bond | radicals formed | bond dissociation enthalpy (kcal/mol) |
| --- | --- | --- |
| C-Br | N[CH]C(=O)NCF + [Br] (bromine atom) | 53.4 |
| C-N | [NH2] (amino radical) + O=C([CH]Br)NCF | 83.8 |
| C-C | N[CH]Br + O=[C]NCF | 83.8 |
| C-H | N[C](Br)C(=O)NCF + [H] (hydrogen atom) | 89.9 |
| C-N | NC(Br)[C]=O + [NH]CF | 97.3 |
| C-H | NC(Br)C(=O)N[CH]F + [H] (hydrogen atom) | 100.0 |
| C-N | [NH]C(=O)C(N)Br + [CH2]F | 100.3 |
| N-H | [NH]C(Br)C(=O)NCF + [H] (hydrogen atom) | 102.6 |
| C-F | [CH2]NC(=O)C(N)Br + [F] (fluorine atom) | 107.7 |
| N-H | NC(Br)C(=O)[N]CF + [H] (hydrogen atom) | 108.2 |

**NC(Br)C(=O)NCO**

| bond | radicals formed | bond dissociation enthalpy (kcal/mol) |
| --- | --- | --- |
| C-Br | N[CH]C(=O)NCO + [Br] (bromine atom) | 58.0 |
| C-N | [NH2] (amino radical) + O=C([CH]Br)NCO | 84.4 |
| C-H | N[C](Br)C(=O)NCO + [H] (hydrogen atom) | 85.1 |
| C-C | N[CH]Br + O=[C]NCO | 85.2 |
| C-O | [CH2]NC(=O)C(N)Br + [OH] (hydroxyl radical) | 92.2 |
| C-H | NC(Br)C(=O)N[CH]O + [H] (hydrogen atom) | 96.0 |
| C-N | [NH]C(=O)C(N)Br + [CH2]O | 98.2 |
| C-N | NC(Br)[C]=O + [NH]CO | 100.3 |
| N-H | [NH]C(Br)C(=O)NCO + [H] (hydrogen atom) | 103.3 |
| O-H | NC(Br)C(=O)NC[O] + [H] (hydrogen atom) | 107.4 |
| N-H | NC(Br)C(=O)[N]CO + [H] (hydrogen atom) | 109.9 |

**NC(C=O)C(=O)NCS**

| bond | radicals formed | bond dissociation enthalpy (kcal/mol) |
| --- | --- | --- |
| C-C | N[CH]C=O + O=[C]NCS | 67.1 |
| C-S | [CH2]NC(=O)C(N)C=O + [SH] (sulfanyl radical) | 68.3 |
| C-C | N[CH]C(=O)NCS + [CH]=O (formyl radical) | 71.8 |
| C-H | N[C](C=O)C(=O)NCS + [H] (hydrogen atom) | 76.2 |
| C-N | [NH2] (amino radical) + O=C[CH]C(=O)NCS | 79.4 |
| S-H | NC(C=O)C(=O)NC[S] + [H] (hydrogen atom) | 88.3 |
| C-H | NC(C=O)C(=O)N[CH]S + [H] (hydrogen atom) | 91.7 |
| C-H | NC([C]=O)C(=O)NCS + [H] (hydrogen atom) | 93.3 |
| C-N | [NH]C(=O)C(N)C=O + [CH2]S | 95.6 |
| C-N | NC([C]=O)C=O + [NH]CS | 101.5 |
| N-H | [NH]C(C=O)C(=O)NCS + [H] (hydrogen atom) | 102.3 |
| N-H | NC(C=O)C(=O)[N]CS + [H] (hydrogen atom) | 112.8 |

**NC(CO)C(=O)NCF**

| bond | radicals formed | bond dissociation enthalpy (kcal/mol) |
| --- | --- | --- |
| C-C | N[CH]C(=O)NCF + [CH2]O | 72.7 |
| C-H | N[C](CO)C(=O)NCF + [H] (hydrogen atom) | 84.3 |
| C-N | [NH2] (amino radical) + O=C([CH]CO)NCF | 85.2 |
| C-C | N[CH]CO + O=[C]NCF | 85.6 |
| C-H | NC([CH]O)C(=O)NCF + [H] (hydrogen atom) | 93.8 |
| C-O | [CH2]C(N)C(=O)NCF + [OH] (hydroxyl radical) | 97.5 |
| C-N | NC([C]=O)CO + [NH]CF | 98.7 |
| C-H | NC(CO)C(=O)N[CH]F + [H] (hydrogen atom) | 99.1 |
| N-H | [NH]C(CO)C(=O)NCF + [H] (hydrogen atom) | 101.8 |
| C-N | [NH]C(=O)C(N)CO + [CH2]F | 104.1 |
| O-H | NC(C[O])C(=O)NCF + [H] (hydrogen atom) | 107.4 |
| C-F | [CH2]NC(=O)C(N)CO + [F] (fluorine atom) | 108.6 |
| N-H | NC(CO)C(=O)[N]CF + [H] (hydrogen atom) | 110.7 |

**NC(Cl)C(=O)NCO**

| bond | radicals formed | bond dissociation enthalpy (kcal/mol) |
| --- | --- | --- |
| C-Cl | N[CH]C(=O)NCO + [Cl] (chlorine atom) | 71.6 |
| C-N | [NH2] (amino radical) + O=C([CH]Cl)NCO | 83.1 |
| C-H | N[C](Cl)C(=O)NCO + [H] (hydrogen atom) | 83.8 |
| C-C | N[CH]Cl + O=[C]NCO | 83.8 |
| C-O | [CH2]NC(=O)C(N)Cl + [OH] (hydroxyl radical) | 92.7 |
| C-H | NC(Cl)C(=O)N[CH]O + [H] (hydrogen atom) | 96.1 |
| C-N | [NH]C(=O)C(N)Cl + [CH2]O | 99.1 |
| C-N | NC(Cl)[C]=O + [NH]CO | 100.4 |
| N-H | [NH]C(Cl)C(=O)NCO + [H] (hydrogen atom) | 104.8 |
| O-H | NC(Cl)C(=O)NC[O] + [H] (hydrogen atom) | 107.9 |
| N-H | NC(Cl)C(=O)[N]CO + [H] (hydrogen atom) | 109.7 |

**NC(Cl)C(=O)NCS**

| bond | radicals formed | bond dissociation enthalpy (kcal/mol) |
| --- | --- | --- |
| C-S | [CH2]NC(=O)C(N)Cl + [SH] (sulfanyl radical) | 68.4 |
| C-Cl | N[CH]C(=O)NCS + [Cl] (chlorine atom) | 71.7 |
| C-N | [NH2] (amino radical) + O=C([CH]Cl)NCS | 82.6 |
| C-C | N[CH]Cl + O=[C]NCS | 83.2 |
| C-H | N[C](Cl)C(=O)NCS + [H] (hydrogen atom) | 83.4 |
| S-H | NC(Cl)C(=O)NC[S] + [H] (hydrogen atom) | 88.2 |
| C-N | [NH]C(=O)C(N)Cl + [CH2]S | 91.1 |
| C-H | NC(Cl)C(=O)N[CH]S + [H] (hydrogen atom) | 91.9 |
| C-N | NC(Cl)[C]=O + [NH]CS | 98.9 |
| N-H | [NH]C(Cl)C(=O)NCS + [H] (hydrogen atom) | 103.9 |
| N-H | NC(Cl)C(=O)[N]CS + [H] (hydrogen atom) | 107.4 |

**NC(F)C(=O)NCC=O**

| bond | radicals formed | bond dissociation enthalpy (kcal/mol) |
| --- | --- | --- |
| C-C | [CH2]NC(=O)C(N)F + [CH]=O (formyl radical) | 77.1 |
| C-H | NC(F)C(=O)N[CH]C=O + [H] (hydrogen atom) | 80.8 |
| C-C | N[CH]F + O=[C]NCC=O | 86.1 |
| C-H | N[C](F)C(=O)NCC=O + [H] (hydrogen atom) | 88.0 |
| C-N | [NH2] (amino radical) + O=CCNC(=O)[CH]F | 88.0 |
| C-N | [NH]C(=O)C(N)F + [CH2]C=O | 90.8 |
| C-H | NC(F)C(=O)NC[C]=O + [H] (hydrogen atom) | 91.1 |
| C-N | NC(F)[C]=O + [NH]CC=O | 99.3 |
| N-H | [NH]C(F)C(=O)NCC=O + [H] (hydrogen atom) | 102.0 |
| C-F | N[CH]C(=O)NCC=O + [F] (fluorine atom) | 103.6 |
| N-H | NC(F)C(=O)[N]CC=O + [H] (hydrogen atom) | 111.2 |